Electron affinities of radicals (calculated, isolated molecules, 298.15 K, ±0.5 kcal/mol)

radical: anion, electron affinity (kcal/mol)
- C=C(C)CC(C[NH])OC: C=C(C)CC(C[NH-])OC, 22.2
- CCC(C)O[O]: CCC(C)O[O-], 28.7
- [CH2]C(=O)OC=COC: [CH2-]C(=O)OC=COC, 46.9
- CC(=O)[CH]Cc1cccc(Cc2ccccc2)c1: CC(=O)[CH-]Cc1cccc(Cc2ccccc2)c1, 48.0
- [CH2]C(=O)CCc1cccc(Cc2ccccc2)c1: [CH2-]C(=O)CCc1cccc(Cc2ccccc2)c1, 49.7